Geometry, calculated (gas phase, Å, at the energy minimum)

30
C12H15NO2
H 0.511 1.567 -2.764
H -2.770 -0.043 -2.159
C 1.002 -0.395 0.879
H -0.157 2.588 -1.494
C 3.353 -0.892 0.774
H 1.151 1.455 -1.129
C 0.240 1.594 -1.709
C -0.947 0.192 2.360
H 1.726 -3.627 0.183
C -0.809 0.528 -1.409
H -1.432 1.064 2.803
H -1.695 0.669 -3.370
C 1.880 -2.580 0.409
H 2.561 1.056 1.196
C -2.012 0.716 -2.329
C -1.223 0.594 0.059
O -2.903 -1.200 -0.084
C 0.786 -1.743 0.590
C 2.326 0.023 0.972
C -0.119 0.582 1.131
H -2.461 1.698 -2.163
H 0.310 1.573 1.267
H -0.374 -0.457 -1.598
H -0.378 -0.337 3.118
H -0.209 -2.157 0.504
O -1.959 -0.701 1.875
H 4.385 -0.575 0.846
C -2.136 -0.526 0.540
H -1.799 1.517 0.208
N 3.152 -2.181 0.495

Structure: CC(C)[C@H]1C(=O)OC[C@H]1c1ccncc1